**Conformers, calculated (isolated molecules, atoms numbered as in the SMILES, hydrogens last, ±0.4 kJ/mol)**

CN(c1ccccc1)[C@H](C=O)NC[C@H]1CCc2[nH]cnc21

conformer	shape	relative energy (kJ/mol)
1	C1-N2-C3-C4 -7°; C1-N2-C9-C10 56°; N2-C9-C10-O11 -136°; N2-C9-N12-C13 -80°; C9-N12-C13-C14 179°	0.0
2	C1-N2-C3-C4 2°; C1-N2-C9-C10 -125°; N2-C9-C10-O11 -152°; N2-C9-N12-C13 -73°; C9-N12-C13-C14 89°	6.6
3	C1-N2-C3-C4 14°; C1-N2-C9-C10 -133°; N2-C9-C10-O11 -155°; N2-C9-N12-C13 -74°; C9-N12-C13-C14 179°	9.1
4	C1-N2-C3-C4 -159°; C1-N2-C9-C10 80°; N2-C9-C10-O11 117°; N2-C9-N12-C13 -71°; C9-N12-C13-C14 -180°	12.2
5	C1-N2-C3-C4 176°; C1-N2-C9-C10 -118°; N2-C9-C10-O11 -122°; N2-C9-N12-C13 -45°; C9-N12-C13-C14 -57°	14.5

O=C(O)[C@H]1CCC[C@H](CNCOc2ccc(OC(F)(F)F)s2)C1

conformer	shape	relative energy (kJ/mol)
1	O1-C2-O3-H24 0°; O1-C2-C4-C5 -2°; C7-C8-C9-N10 62°; C8-C9-N10-C11 79°; C9-N10-C11-O12 -61°; C2 on C4 axial; C9 on C8 equatorial	0.0
2	O1-C2-O3-H24 -1°; O1-C2-C4-C5 -130°; C7-C8-C9-N10 65°; C8-C9-N10-C11 -172°; C9-N10-C11-O12 -61°; C2 on C4 axial; C9 on C8 equatorial	8.0
3	O1-C2-O3-H24 1°; O1-C2-C4-C5 11°; C7-C8-C9-N10 62°; C8-C9-N10-C11 -176°; C9-N10-C11-O12 -63°; C2 on C4 axial; C9 on C8 equatorial	15.8
4	O1-C2-O3-H24 1°; O1-C2-C4-C5 7°; C7-C8-C9-N10 -61°; C8-C9-N10-C11 -168°; C9-N10-C11-O12 83°; C2 on C4 axial; C9 on C8 equatorial	24.4
5	O1-C2-O3-H24 1°; O1-C2-C4-C5 -110°; C7-C8-C9-N10 180°; C8-C9-N10-C11 -57°; C9-N10-C11-O12 -68°; C2 on C4 equatorial; C9 on C8 axial	28.3

O=C(O)[C@H]1CCC[C@@H](CNCOc2ccc(OC(F)(F)F)s2)C1

conformer	shape	relative energy (kJ/mol)
1	O1-C2-O3-H24 1°; O1-C2-C4-C5 -103°; C7-C8-C9-N10 -64°; C8-C9-N10-C11 173°; C9-N10-C11-O12 55°; C2 on C4 equatorial; C9 on C8 equatorial	0.0
2	O1-C2-O3-H24 -1°; O1-C2-C4-C5 -20°; C7-C8-C9-N10 -63°; C8-C9-N10-C11 168°; C9-N10-C11-O12 62°; C2 on C4 equatorial; C9 on C8 equatorial	1.4
3	O1-C2-O3-H24 -1°; O1-C2-C4-C5 -16°; C7-C8-C9-N10 -174°; C8-C9-N10-C11 169°; C9-N10-C11-O12 62°; C2 on C4 equatorial; C9 on C8 equatorial	1.7
4	O1-C2-O3-H24 -1°; O1-C2-C4-C5 -17°; C7-C8-C9-N10 -60°; C8-C9-N10-C11 -67°; C9-N10-C11-O12 -72°; C2 on C4 equatorial; C9 on C8 equatorial	15.3
5	O1-C2-O3-H24 -1°; O1-C2-C4-C5 -137°; C7-C8-C9-N10 59°; C8-C9-N10-C11 -160°; C9-N10-C11-O12 -52°; C2 on C4 axial; C9 on C8 axial; hydrogen bond N10-H···O1 1.98 Å	18.4

CCN1CCN(C#N)CC1

conformer	shape	relative energy (kJ/mol)
1	C1-C2-N3-C4 -170°	0.0
2	C1-C2-N3-C4 63°	4.5
3	C1-C2-N3-C4 -68°	14.2
4	C1-C2-N3-C4 167°	16.9
5	C1-C2-N3-C4 70°	24.6

C=C(C)/C=C/c1ccc(OC)cc1

conformer	shape	relative energy (kJ/mol)
1	C1-C2-C4-C5 179°; C4-C5-C6-C7 -2°; C8-C9-O10-C11 -180°	0.0
2	C1-C2-C4-C5 -179°; C4-C5-C6-C7 -174°; C8-C9-O10-C11 180°	0.8
3	C1-C2-C4-C5 -35°; C4-C5-C6-C7 172°; C8-C9-O10-C11 1°	13.0
4	C1-C2-C4-C5 -35°; C4-C5-C6-C7 165°; C8-C9-O10-C11 -179°	13.8

C=C(C)/C=C\c1ccc(OC)cc1

conformer	shape	relative energy (kJ/mol)
1	C1-C2-C4-C5 -171°; C4-C5-C6-C7 56°; C8-C9-O10-C11 0°	0.0
2	C1-C2-C4-C5 -46°; C4-C5-C6-C7 -38°; C8-C9-O10-C11 178°	2.0
3	C1-C2-C4-C5 -48°; C4-C5-C6-C7 -37°; C8-C9-O10-C11 1°	2.4